Electron affinities of radicals, computed (isolated molecules, 298.15 K, ±0.6 kcal/mol):

{"radical": "[NH]c1ccc(C(=O)CCC(=O)F)cc1", "anion": "[NH-]c1ccc(C(=O)CCC(=O)F)cc1", "electron_affinity_kcal_per_mol": 59.7}
{"radical": "Nc1ccc(C(=O)[CH]CC(=O)F)cc1", "anion": "Nc1ccc(C(=O)[CH-]CC(=O)F)cc1", "electron_affinity_kcal_per_mol": 52.6}
{"radical": "Nc1ccc(C(=O)C[CH]C(=O)F)cc1", "anion": "Nc1ccc(C(=O)C[CH-]C(=O)F)cc1", "electron_affinity_kcal_per_mol": 57.8}
{"radical": "O=C(Br)[CH]CC(=O)c1ccc(C(F)(F)F)cc1", "anion": "O=C(Br)[CH-]CC(=O)c1ccc(C(F)(F)F)cc1", "electron_affinity_kcal_per_mol": 67.0}
{"radical": "O=C(Br)C[CH]C(=O)c1ccc(C(F)(F)F)cc1", "anion": "O=C(Br)C[CH-]C(=O)c1ccc(C(F)(F)F)cc1", "electron_affinity_kcal_per_mol": 67.3}
{"radical": "O=C([CH]CC(=O)C(F)F)c1ccc(Cl)cc1", "anion": "O=C([CH-]CC(=O)C(F)F)c1ccc(Cl)cc1", "electron_affinity_kcal_per_mol": 66.7}
{"radical": "O=C(C[CH]C(=O)C(F)F)c1ccc(Cl)cc1", "anion": "O=C(C[CH-]C(=O)C(F)F)c1ccc(Cl)cc1", "electron_affinity_kcal_per_mol": 69.0}
{"radical": "O=C(CCC(=O)c1ccc(Cl)cc1)[C](F)F", "anion": "O=C(CCC(=O)[C-](F)F)c1ccc(Cl)cc1", "electron_affinity_kcal_per_mol": 50.0}
{"radical": "O=C(C[CH]C(=O)[N+](=O)[O-])c1ccc(Cl)cc1", "anion": "O=C(C[CH-]C(=O)[N+](=O)[O-])c1ccc(Cl)cc1", "electron_affinity_kcal_per_mol": 72.7}
{"radical": "O=C([CH]CC(=O)c1ccncc1)c1ccccc1", "anion": "O=C([CH-]CC(=O)c1ccncc1)c1ccccc1", "electron_affinity_kcal_per_mol": 62.9}
{"radical": "O=C([CH]CC(=O)c1ccccc1)c1ccncc1", "anion": "O=C([CH-]CC(=O)c1ccccc1)c1ccncc1", "electron_affinity_kcal_per_mol": 64.8}
{"radical": "O=C([CH]CC(=O)C(=O)O)CCO", "anion": "O=C([CH-]CC(=O)C(=O)O)CCO", "electron_affinity_kcal_per_mol": 66.4}
{"radical": "O=C(C[CH]C(=O)C(=O)O)CCO", "anion": "O=C(C[CH-]C(=O)C(=O)O)CCO", "electron_affinity_kcal_per_mol": 78.0}